**Conformers (computed, isolated molecules, atoms numbered as in the SMILES, hydrogens last, machine-learned potential, ±0.1 kcal/mol)**

C=C(N)[C@@]12C[C@@H]([C@H](CC=O)N(C)CC=O)[C@H](O)CC[C@H]1COCO2:

conformer: shape | ΔE (kcal/mol)
1: C1-C2-N3-H27 28°; C1-C2-C4-C5 -105°; C5-C6-C7-C8 -53°; C6-C7-C8-C9 95°; C7-C8-C9-O10 10°; C2 on C4 axial; C5 on C4 equatorial; C19 on C20 equatorial; hydrogen bond O17-H···N11 2.05 Å | 0.00
2: C1-C2-N3-H27 27°; C1-C2-C4-C5 -102°; C5-C6-C7-C8 22°; C6-C7-C8-C9 64°; C7-C8-C9-O10 -4°; C2 on C4 axial; C5 on C4 equatorial; C19 on C20 equatorial | 3.41
3: C1-C2-N3-H27 27°; C1-C2-C4-C5 -100°; C5-C6-C7-C8 -74°; C6-C7-C8-C9 157°; C7-C8-C9-O10 116°; C2 on C4 axial; C5 on C4 equatorial; C19 on C20 equatorial; hydrogen bond O17-H···O15 1.94 Å | 4.05
4: C1-C2-N3-H27 -16°; C1-C2-C4-C5 108°; C5-C6-C7-C8 -49°; C6-C7-C8-C9 94°; C7-C8-C9-O10 11°; hydrogen bond O17-H···O15 2.18 Å | 4.20
5: C1-C2-N3-H27 -14°; C1-C2-C4-C5 111°; C5-C6-C7-C8 -57°; C6-C7-C8-C9 102°; C7-C8-C9-O10 8° | 7.32

C=C(N)[C@@]12C[C@H]([C@@H](CC=O)N(C)CC=O)[C@@H](O)CC[C@@H]1COCO2:

1: C1-C2-N3-H27 18°; C1-C2-C4-C5 84°; C5-C6-C7-C8 53°; C6-C7-C8-C9 -102°; C7-C8-C9-O10 -9°; hydrogen bond O17-H···N11 2.01 Å | 0.00
2: C1-C2-N3-H27 -18°; C1-C2-C4-C5 -112°; C5-C6-C7-C8 60°; C6-C7-C8-C9 56°; C7-C8-C9-O10 147°; hydrogen bond O17-H···N11 1.92 Å | 0.61
3: C1-C2-N3-H27 -18°; C1-C2-C4-C5 -105°; C5-C6-C7-C8 71°; C6-C7-C8-C9 -162°; C7-C8-C9-O10 130°; C2 on C4 axial; C5 on C4 equatorial; C19 on C20 axial | 1.21
4: C1-C2-N3-H27 -17°; C1-C2-C4-C5 -113°; C5-C6-C7-C8 -60°; C6-C7-C8-C9 87°; C7-C8-C9-O10 121°; C2 on C4 equatorial; C5 on C4 axial; C19 on C20 equatorial | 1.55
5: C1-C2-N3-H27 25°; C1-C2-C4-C5 -102°; C5-C6-C7-C8 -61°; C6-C7-C8-C9 -124°; C7-C8-C9-O10 39°; hydrogen bond O17-H···O10 2.16 Å | 2.47

C=C(N)[C@@]12CS[C@@H](C#N)C[C@@H]1CCS2:

1: C1-C2-N3-H17 21°; C1-C2-C4-C5 -59°; C2 on C4 equatorial; S14 on C4 axial; C8 on C7 axial; C12 on C11 equatorial | 0.00
2: C1-C2-N3-H17 10°; C1-C2-C4-C5 -1°; C2 on C4 axial; S14 on C4 equatorial; C8 on C7 equatorial; C12 on C11 axial | 0.16
3: C1-C2-N3-H17 18°; C1-C2-C4-C5 121°; C2 on C4 equatorial; S14 on C4 axial; C8 on C7 axial; C12 on C11 equatorial | 0.67
4: C1-C2-N3-H17 -135°; C1-C2-C4-C5 -124°; C2 on C4 axial; S14 on C4 equatorial; C8 on C7 equatorial; C12 on C11 axial | 1.23
5: C1-C2-N3-H17 136°; C1-C2-C4-C5 -16° | 2.20

C=C(N)[C@@]12CS[C@H](C#N)C[C@@H]1CCS2:

1: C1-C2-N3-H17 -140°; C1-C2-C4-C5 -101°; C2 on C4 equatorial; S14 on C4 axial; C8 on C7 equatorial; C12 on C11 equatorial | 0.00
2: C1-C2-N3-H17 -136°; C1-C2-C4-C5 -102° | 0.61
3: C1-C2-N3-H17 132°; C1-C2-C4-C5 -7° | 1.55
4: C1-C2-N3-H17 132°; C1-C2-C4-C5 3° | 1.79
5: C1-C2-N3-H17 137°; C1-C2-C4-C5 -16° | 2.08